**Bond lengths and angles, calculated (isolated molecules, atoms numbered as in the SMILES, hydrogens last)**

FC(F)(F)c1ccc(-c2ccccc2)s1:

bond: length (Å)
- F1-C2: 1.340
- C2-F3: 1.335
- C2-F4: 1.339
- C2-C5: 1.488
- C5:C6: 1.365
- C6:C7: 1.417
- C7:C8: 1.372
- C8-C9: 1.466
- C9:C10: 1.398
- C10:C11: 1.388
- C11:C12: 1.391
- C12:C13: 1.390
- C13:C14: 1.389
- C8:S15: 1.723
- S15:C5: 1.715
- C14:C9: 1.397
- C6-H16: 1.078
- C7-H17: 1.079
- C10-H18: 1.081
- C11-H19: 1.081
- C12-H20: 1.080
- C13-H21: 1.081
- C14-H22: 1.082

angle: value (degrees)
- F1-C2-F3: 107.3
- F1-C2-F4: 106.5
- F1-C2-C5: 112.2
- F3-C2-F4: 107.6
- F3-C2-C5: 110.9
- F4-C2-C5: 112.0
- C2-C5-C6: 126.6
- C2-C5-S15: 121.2
- C6-C5-S15: 112.1
- C5-C6-C7: 112.1
- C6-C7-C8: 113.0
- C7-C8-C9: 128.1
- C7-C8-S15: 111.0
- C9-C8-S15: 120.9

NS(=O)(=O)[C@@H](S)C(=O)N(/C=C/F)c1nncn1C(F)(F)F:

bond: length (Å)
- N1-S2: 1.621
- S2=O3: 1.422
- S2=O4: 1.429
- S2-C5: 1.806
- C5-S6: 1.805
- C5-C7: 1.519
- C7=O8: 1.212
- C7-N9: 1.384
- N9-C10: 1.416
- C10=C11: 1.327
- C11-F12: 1.335
- N9-C13: 1.393
- C13:N14: 1.300
- N14:N15: 1.383
- N15:C16: 1.300
- C16:N17: 1.370
- N17-C18: 1.430
- C18-F19: 1.331
- C18-F20: 1.314
- C18-F21: 1.321
- N17:C13: 1.378
- N1-H22: 1.012
- N1-H23: 1.012
- C5-H24: 1.087
- S6-H25: 1.339
- C10-H26: 1.077
- C11-H27: 1.080
- C16-H28: 1.075

angle: value (degrees)
- N1-S2-O3: 107.6
- N1-S2-O4: 107.4
- N1-S2-C5: 107.1
- O3-S2-O4: 121.9
- O3-S2-C5: 106.6
- O4-S2-C5: 105.5
- S2-C5-S6: 111.7
- S2-C5-C7: 109.5
- S6-C5-C7: 107.7
- C5-C7-O8: 121.0
- C5-C7-N9: 117.8
- O8-C7-N9: 121.2
- C7-N9-C10: 117.9
- C7-N9-C13: 123.0

C#C[C@@H]1CCC[C@H](CC)O1:

bond: length (Å)
- C1#C2: 1.205
- C2-C3: 1.462
- C3-C4: 1.526
- C4-C5: 1.523
- C5-C6: 1.524
- C6-C7: 1.520
- C7-C8: 1.514
- C8-C9: 1.521
- C7-O10: 1.426
- O10-C3: 1.419
- C1-H11: 1.062
- C3-H12: 1.099
- C4-H13: 1.090
- C4-H14: 1.091
- C5-H15: 1.094
- C5-H16: 1.090
- C6-H17: 1.093
- C6-H18: 1.091
- C7-H19: 1.102
- C8-H20: 1.092
- C8-H21: 1.092
- C9-H22: 1.091
- C9-H23: 1.087
- C9-H24: 1.089

angle: value (degrees)
- C1-C2-C3: 178.0
- C2-C3-C4: 111.7
- C2-C3-O10: 108.0
- C4-C3-O10: 111.0
- C3-C4-C5: 109.7
- C4-C5-C6: 110.1
- C5-C6-C7: 110.5
- C6-C7-C8: 113.1
- C6-C7-O10: 110.3
- C8-C7-O10: 106.9
- C7-C8-C9: 113.0
- C7-O10-C3: 112.0

O=C(O[C@@H]1NC[C@@H](Cc2ccncn2)[C@@]1(S)NO)c1nncs1:

bond: length (Å)
- O1=C2: 1.209
- C2-O3: 1.322
- O3-C4: 1.446
- C4-N5: 1.427
- N5-C6: 1.474
- C6-C7: 1.546
- C7-C8: 1.531
- C8-C9: 1.499
- C9:C10: 1.391
- C10:C11: 1.385
- C11:N12: 1.336
- N12:C13: 1.330
- C13:N14: 1.334
- C7-C15: 1.541
- C15-S16: 1.843
- C15-N17: 1.449
- N17-O18: 1.419
- C2-C19: 1.485
- C19:N20: 1.302
- N20:N21: 1.363
- N21:C22: 1.305
- C22:S23: 1.709
- C15-C4: 1.543
- S23:C19: 1.718
- N14:C9: 1.339
- C4-H24: 1.085
- N5-H25: 1.009
- C6-H26: 1.089
- C6-H27: 1.089
- C7-H28: 1.091
- C8-H29: 1.091
- C8-H30: 1.090
- C10-H31: 1.080
- C11-H32: 1.082
- C13-H33: 1.082
- S16-H34: 1.341
- N17-H35: 1.019
- O18-H36: 0.971
- C22-H37: 1.078

angle: value (degrees)
- O1-C2-O3: 126.5
- O1-C2-C19: 121.6
- O3-C2-C19: 111.8
- C2-O3-C4: 117.6
- O3-C4-N5: 106.2
- O3-C4-C15: 108.5
- N5-C4-C15: 105.7
- C4-N5-C6: 107.4
- N5-C6-C7: 107.2
- C6-C7-C8: 111.6
- C6-C7-C15: 102.9
- C8-C7-C15: 117.0
- C7-C8-C9: 113.1
- C8-C9-C10: 122.5

O=C(O[C@@H]1NC[C@H](Cc2ccncn2)[C@@]1(S)NO)c1nncs1:

bond: length (Å)
- O1=C2: 1.201
- C2-O3: 1.338
- O3-C4: 1.455
- C4-N5: 1.429
- N5-C6: 1.467
- C6-C7: 1.521
- C7-C8: 1.518
- C8-C9: 1.505
- C9:C10: 1.390
- C10:C11: 1.386
- C11:N12: 1.334
- N12:C13: 1.330
- C13:N14: 1.333
- C7-C15: 1.539
- C15-S16: 1.823
- C15-N17: 1.461
- N17-O18: 1.434
- C2-C19: 1.487
- C19:N20: 1.303
- N20:N21: 1.361
- N21:C22: 1.305
- C22:S23: 1.708
- C15-C4: 1.559
- S23:C19: 1.719
- N14:C9: 1.341
- C4-H24: 1.088
- N5-H25: 1.007
- C6-H26: 1.088
- C6-H27: 1.092
- C7-H28: 1.091
- C8-H29: 1.094
- C8-H30: 1.090
- C10-H31: 1.080
- C11-H32: 1.082
- C13-H33: 1.082
- S16-H34: 1.340
- N17-H35: 1.016
- O18-H36: 0.969
- C22-H37: 1.078

angle: value (degrees)
- O1-C2-O3: 125.8
- O1-C2-C19: 124.5
- O3-C2-C19: 109.7
- C2-O3-C4: 116.3
- O3-C4-N5: 107.2
- O3-C4-C15: 112.6
- N5-C4-C15: 107.3
- C4-N5-C6: 109.0
- N5-C6-C7: 104.4
- C6-C7-C8: 115.2
- C6-C7-C15: 101.7
- C8-C7-C15: 117.3
- C7-C8-C9: 114.6
- C8-C9-C10: 121.2

CS(=O)(=O)CC(=O)/C=C(\O)Br:

bond: length (Å)
- C1-S2: 1.762
- S2=O3: 1.431
- S2=O4: 1.432
- S2-C5: 1.791
- C5-C6: 1.507
- C6=O7: 1.244
- C6-C8: 1.433
- C8=C9: 1.362
- C9-O10: 1.304
- C9-Br11: 1.870
- C1-H12: 1.088
- C1-H13: 1.086
- C1-H14: 1.086
- C5-H15: 1.089
- C5-H16: 1.087
- C8-H17: 1.076
- O10-H18: 1.007

angle: value (degrees)
- C1-S2-O3: 108.5
- C1-S2-O4: 108.6
- C1-S2-C5: 104.0
- O3-S2-O4: 120.5
- O3-S2-C5: 106.7
- O4-S2-C5: 107.3
- S2-C5-C6: 111.8
- C5-C6-O7: 118.4
- C5-C6-C8: 118.7
- O7-C6-C8: 122.9
- C6-C8-C9: 117.9
- C8-C9-O10: 124.6
- C8-C9-Br11: 121.3
- O10-C9-Br11: 114.1